Conformers, computed (gas phase, atoms numbered as in the SMILES, hydrogens last, ±0.4 kJ/mol):

CS(=O)(=O)CCc1cccc(F)c1:

conformer	shape	energy above the lowest (kJ/mol)
1	C1-S2-C5-C6 83°; S2-C5-C6-C7 -68°; C5-C6-C7-C8 109°	0.00
2	C1-S2-C5-C6 179°; S2-C5-C6-C7 179°; C5-C6-C7-C8 -91°	3.01
3	C1-S2-C5-C6 -69°; S2-C5-C6-C7 -174°; C5-C6-C7-C8 87°	4.97
4	C1-S2-C5-C6 -164°; S2-C5-C6-C7 -69°; C5-C6-C7-C8 103°	9.18
5	C1-S2-C5-C6 -73°; S2-C5-C6-C7 -96°; C5-C6-C7-C8 92°	13.18

C=Cc1ccc(SC)nc1:

conformer	shape	energy above the lowest (kJ/mol)
1	C1-C2-C3-C4 -1°; C5-C6-S7-C8 180°	0.00
2	C1-C2-C3-C4 -178°; C5-C6-S7-C8 180°	3.11

N[C@@H](c1cccnn1)[C@@H]1CCSCC[C@@H]1NC[C@H]1CCCSCC1:

conformer	shape	energy above the lowest (kJ/mol)
1	H25-N1-C2-C3 74°; N1-C2-C3-C4 49°; N1-C2-C9-C10 -173°; C14-C15-N16-C17 164°; C15-N16-C17-C18 -169°; hydrogen bond N1-H···N16 2.05 Å	0.00
2	H25-N1-C2-C3 -92°; N1-C2-C3-C4 -20°; N1-C2-C9-C10 61°; C14-C15-N16-C17 68°; C15-N16-C17-C18 71°; hydrogen bond N1-H···N16 2.17 Å	4.29
3	H25-N1-C2-C3 48°; N1-C2-C3-C4 -168°; N1-C2-C9-C10 57°; C14-C15-N16-C17 50°; C15-N16-C17-C18 64°; hydrogen bond N1-H···N16 2.22 Å	10.06
4	H25-N1-C2-C3 -63°; N1-C2-C3-C4 66°; N1-C2-C9-C10 178°; C14-C15-N16-C17 82°; C15-N16-C17-C18 -177°	12.95
5	H25-N1-C2-C3 60°; N1-C2-C3-C4 -118°; N1-C2-C9-C10 179°; C14-C15-N16-C17 90°; C15-N16-C17-C18 -92°	18.41

N[C@@H](c1cccnn1)[C@H]1CCSCC[C@@H]1NC[C@H]1CCCSCC1:

conformer	shape	energy above the lowest (kJ/mol)
1	H25-N1-C2-C3 -53°; N1-C2-C3-C4 -121°; N1-C2-C9-C10 57°; C14-C15-N16-C17 70°; C15-N16-C17-C18 171°	0.00
2	H25-N1-C2-C3 74°; N1-C2-C3-C4 -157°; N1-C2-C9-C10 -55°; C14-C15-N16-C17 87°; C15-N16-C17-C18 -177°	12.13
3	H25-N1-C2-C3 72°; N1-C2-C3-C4 -159°; N1-C2-C9-C10 -56°; C14-C15-N16-C17 70°; C15-N16-C17-C18 -111°	16.72
4	H25-N1-C2-C3 72°; N1-C2-C3-C4 -155°; N1-C2-C9-C10 -56°; C14-C15-N16-C17 108°; C15-N16-C17-C18 -77°	16.79
5	H25-N1-C2-C3 54°; N1-C2-C3-C4 40°; N1-C2-C9-C10 157°; C14-C15-N16-C17 67°; C15-N16-C17-C18 -179°; hydrogen bond N1-H···N16 2.16 Å	19.43